Conformers (calculated, gas phase, atoms numbered as in the SMILES, hydrogens last, ±0.1 kcal/mol)

**OCC[C@@]12CCCC[C@H]3CCOC[C@]31CC2**

| conformer | shape | ΔE (kcal/mol) |
| --- | --- | --- |
| 1 | H17-O1-C2-C3 -60°; O1-C2-C3-C4 62°; C2-C3-C4-C5 51°; C8 on C9 axial; C15 on C14 axial; C4 on C14 equatorial | 0.00 |
| 2 | H17-O1-C2-C3 -180°; O1-C2-C3-C4 -82°; C2-C3-C4-C5 60°; C8 on C9 axial; C15 on C14 axial; C4 on C14 equatorial | 0.57 |
| 3 | H17-O1-C2-C3 54°; O1-C2-C3-C4 166°; C2-C3-C4-C5 55°; C8 on C9 equatorial; C15 on C14 equatorial; C4 on C14 axial | 2.88 |
| 4 | H17-O1-C2-C3 -53°; O1-C2-C3-C4 172°; C2-C3-C4-C5 59°; C8 on C9 equatorial; C15 on C14 equatorial; C4 on C14 axial | 3.17 |
| 5 | H17-O1-C2-C3 176°; O1-C2-C3-C4 166°; C2-C3-C4-C5 54°; C8 on C9 axial; C15 on C14 axial; C4 on C14 equatorial | 3.68 |

**C=CCCOC(=S)CC(F)(F)F**

| conformer | shape | ΔE (kcal/mol) |
| --- | --- | --- |
| 1 | C1-C2-C3-C4 -121°; C2-C3-C4-O5 -64°; C3-C4-O5-C6 175°; C4-O5-C6-S7 2°; O5-C6-C8-C9 76° | 0.00 |
| 2 | C1-C2-C3-C4 118°; C2-C3-C4-O5 -66°; C3-C4-O5-C6 179°; C4-O5-C6-S7 -2°; O5-C6-C8-C9 -80° | 0.15 |
| 3 | C1-C2-C3-C4 119°; C2-C3-C4-O5 64°; C3-C4-O5-C6 180°; C4-O5-C6-S7 2°; O5-C6-C8-C9 80° | 0.22 |
| 4 | C1-C2-C3-C4 -117°; C2-C3-C4-O5 -177°; C3-C4-O5-C6 178°; C4-O5-C6-S7 2°; O5-C6-C8-C9 79° | 0.28 |
| 5 | C1-C2-C3-C4 117°; C2-C3-C4-O5 -66°; C3-C4-O5-C6 176°; C4-O5-C6-S7 1°; O5-C6-C8-C9 81° | 0.33 |

**CC(C)(C)c1cnnc(C(F)F)n1**

| conformer | shape | ΔE (kcal/mol) |
| --- | --- | --- |
| 1 | C1-C2-C5-C6 -180°; N8-C9-C10-F11 121° | 0.00 |
| 2 | C1-C2-C5-C6 0°; N8-C9-C10-F11 61° | 1.13 |